## Electron affinities of radicals (computed, gas phase, 298.15 K, from a machine-learned potential, ±2 kJ/mol)

{"radical": "[CH2]C(=O)C1CCC(CO)C1", "anion": "[CH2-]C(=O)C1CCC(CO)C1", "electron_affinity_kj_per_mol": 239.6}
{"radical": "CC(=O)[C]1CCC(CO)C1", "anion": "CC(=O)[C-]1CCC(CO)C1", "electron_affinity_kj_per_mol": 168.7}
{"radical": "CC(=O)C1CCC(C[O])C1", "anion": "CC(=O)C1CCC(C[O-])C1", "electron_affinity_kj_per_mol": 199.2}
{"radical": "O=C[CH]C=Cc1ccccc1", "anion": "O=C[CH-]C=Cc1ccccc1", "electron_affinity_kj_per_mol": 197.5}